Vibrations (calculated, gas phase, harmonic):

CO[C@]1(Br)N[C@H]2CCCC[C@H]2C[C@H]1C(N)=O, C11H19BrN2O2

Harmonic vibrations (cm^-1): 56, 66, 94, 107, 131, 141, 164, 185, 198, 231, 238, 270, 295, 339, 358, 365, 375, 386, 445, 466, 476, 502, 514, 554, 577, 609, 629, 665, 700, 724, 784, 826, 833, 872, 897, 928, 945, 988, 1007, 1025, 1034, 1068, 1075, 1108, 1115, 1123, 1136, 1158, 1173, 1177, 1203, 1211, 1227, 1240, 1259, 1275, 1288, 1296, 1326, 1348, 1351, 1372, 1374, 1386, 1390, 1396, 1403, 1418, 1422, 1470, 1485, 1490, 1497, 1502, 1507, 1511, 1516, 1536, 1630, 1766, 3008, 3014, 3016, 3016, 3026, 3033, 3036, 3038, 3070, 3073, 3081, 3086, 3110, 3110, 3119, 3163, 3566, 3578, 3710
Zero-point energy: 8.250 eV
Entropy at 298.15 K (vibrations below 60 cm^-1 counted as 60): 524.4 J/(mol K)
Rotational constants (GHz): 0.605, 0.338, 0.298

CO[C@]1(Br)N[C@H]2CCCC[C@H]2C[C@@H]1C(N)=O, C11H19BrN2O2

Harmonic vibrations (cm^-1): 14, 68, 96, 102, 109, 136, 153, 170, 178, 225, 241, 280, 294, 315, 351, 362, 371, 384, 399, 441, 458, 492, 530, 547, 610, 635, 642, 668, 698, 724, 771, 815, 839, 865, 874, 924, 945, 965, 993, 1026, 1036, 1065, 1073, 1092, 1111, 1119, 1124, 1163, 1169, 1175, 1202, 1217, 1234, 1237, 1269, 1287, 1294, 1319, 1333, 1347, 1354, 1370, 1372, 1379, 1388, 1396, 1410, 1423, 1433, 1468, 1482, 1490, 1496, 1501, 1510, 1511, 1519, 1544, 1616, 1750, 3013, 3019, 3021, 3030, 3033, 3034, 3056, 3076, 3078, 3081, 3085, 3088, 3110, 3111, 3134, 3167, 3577, 3598, 3742
Zero-point energy: 8.247 eV
Entropy at 298.15 K (vibrations below 60 cm^-1 counted as 60): 530.4 J/(mol K)
Rotational constants (GHz): 0.487, 0.395, 0.273

CO[C@]1(Br)N[C@H]2CCCC[C@@H]2C[C@H]1C(N)=O, C11H19BrN2O2

Harmonic vibrations (cm^-1): 27, 45, 65, 92, 123, 150, 170, 182, 197, 212, 231, 292, 302, 325, 334, 342, 356, 405, 436, 450, 471, 507, 532, 557, 571, 581, 610, 658, 676, 736, 797, 812, 862, 883, 886, 942, 951, 974, 996, 1020, 1066, 1071, 1093, 1114, 1133, 1139, 1147, 1164, 1177, 1178, 1197, 1219, 1230, 1245, 1270, 1278, 1287, 1298, 1323, 1335, 1348, 1351, 1368, 1383, 1386, 1390, 1400, 1404, 1418, 1470, 1487, 1491, 1494, 1496, 1496, 1501, 1508, 1526, 1626, 1762, 2985, 3007, 3008, 3014, 3023, 3027, 3030, 3039, 3060, 3071, 3073, 3080, 3085, 3120, 3127, 3163, 3565, 3581, 3716
Zero-point energy: 8.232 eV
Entropy at 298.15 K (vibrations below 60 cm^-1 counted as 60): 531.9 J/(mol K)
Rotational constants (GHz): 0.611, 0.308, 0.272

CO[C@]1(Br)N[C@@H]2CCCC[C@H]2C[C@H]1C(N)=O, C11H19BrN2O2

Harmonic vibrations (cm^-1): 54, 65, 73, 104, 127, 152, 178, 185, 206, 220, 243, 297, 298, 326, 333, 354, 368, 407, 444, 459, 469, 504, 516, 540, 572, 582, 626, 658, 727, 750, 795, 820, 858, 885, 889, 941, 955, 972, 1001, 1024, 1069, 1076, 1094, 1109, 1124, 1139, 1146, 1160, 1173, 1177, 1205, 1215, 1227, 1243, 1267, 1277, 1289, 1292, 1325, 1333, 1346, 1368, 1374, 1381, 1387, 1394, 1405, 1410, 1416, 1471, 1486, 1492, 1493, 1496, 1507, 1508, 1510, 1533, 1628, 1765, 2967, 2998, 3018, 3020, 3021, 3023, 3028, 3033, 3062, 3066, 3075, 3080, 3087, 3111, 3114, 3162, 3544, 3582, 3716
Zero-point energy: 8.244 eV
Entropy at 298.15 K (vibrations below 60 cm^-1 counted as 60): 526.7 J/(mol K)
Rotational constants (GHz): 0.624, 0.308, 0.267

CO[C@]1(C#N)C[C@H](OCNN[Si](C)(C)C)Cc2ncnnc21, C13H22N6O2Si

Harmonic vibrations (cm^-1): 7, 17, 26, 42, 60, 71, 81, 84, 102, 121, 133, 137, 152, 167, 177, 184, 191, 198, 209, 235, 245, 253, 274, 290, 311, 325, 358, 369, 395, 421, 427, 451, 476, 482, 534, 561, 594, 618, 636, 642, 673, 683, 693, 701, 738, 747, 762, 797, 798, 846, 854, 861, 868, 892, 897, 916, 951, 973, 984, 1004, 1027, 1060, 1090, 1120, 1127, 1153, 1160, 1174, 1185, 1192, 1200, 1211, 1227, 1244, 1267, 1285, 1286, 1288, 1293, 1313, 1323, 1345, 1364, 1399, 1403, 1411, 1443, 1456, 1457, 1461, 1462, 1468, 1471, 1473, 1478, 1479, 1496, 1499, 1505, 1521, 1528, 1569, 1581, 2279, 2978, 3021, 3022, 3029, 3029, 3044, 3046, 3060, 3078, 3104, 3107, 3110, 3112, 3113, 3116, 3118, 3126, 3135, 3170, 3210, 3513, 3550
Zero-point energy: 9.687 eV
Entropy at 298.15 K (vibrations below 60 cm^-1 counted as 60): 699.0 J/(mol K)
Rotational constants (GHz): 0.498, 0.115, 0.106

CO[C@]1(C#N)C[C@H](S(C)(=O)=O)CCS1, C8H13NO3S2

Harmonic vibrations (cm^-1): 37, 67, 88, 102, 125, 144, 163, 194, 203, 230, 235, 244, 286, 298, 326, 375, 389, 417, 440, 468, 500, 517, 540, 622, 657, 701, 764, 788, 837, 878, 895, 952, 967, 980, 1022, 1032, 1083, 1118, 1125, 1174, 1185, 1188, 1188, 1224, 1238, 1265, 1288, 1322, 1336, 1354, 1376, 1382, 1393, 1461, 1465, 1475, 1482, 1484, 1495, 1503, 1513, 2270, 3034, 3045, 3046, 3050, 3064, 3068, 3106, 3108, 3118, 3129, 3166, 3168, 3181
Zero-point energy: 5.775 eV
Entropy at 298.15 K (vibrations below 60 cm^-1 counted as 60): 511.6 J/(mol K)
Rotational constants (GHz): 1.002, 0.357, 0.334